Geometry of C=C[C@@H]1C=C[C@@H](Cc2ccccc2)C=C1, C15H16 (calculated, gas phase, Å, at the energy minimum)

31
C=C[C@@H]1C=C[C@@H](Cc2ccccc2)C=C1 C15H16
C -0.88 -1.14 2.60
C -2.96 -2.33 2.86
H 3.85 0.45 -4.81
H 1.80 2.92 -1.88
C 2.27 0.77 -1.71
H -3.36 0.42 0.91
C -3.59 -1.38 2.06
C 2.52 0.56 -3.18
C 1.66 -0.46 -1.10
C -0.40 0.73 -0.31
C -2.86 -0.32 1.53
H -4.65 -1.46 1.84
H 3.25 0.95 -1.24
H 1.64 0.37 -3.78
H 2.22 -1.38 -1.20
H 0.18 -1.04 2.81
C -0.72 0.95 1.18
C 3.73 0.61 -3.75
H -3.52 -3.15 3.27
H 0.22 1.09 1.72
C 1.41 1.99 -1.49
H 4.62 0.80 -3.17
H -1.29 1.88 1.28
C -1.60 -2.20 3.13
H 0.08 -1.42 -0.12
H -0.34 2.88 -0.79
C 0.22 1.96 -0.89
H -1.36 0.55 -0.81
C 0.46 -0.48 -0.51
C -1.50 -0.18 1.79
H -1.11 -2.93 3.75

Rotational constants (GHz): 1.791, 0.259, 0.244